## Computed electron affinities of radicals (isolated molecules, 298.15 K, ±1.9 kJ/mol)

radical	anion	electron affinity (kJ/mol)
C=CCC=CC(=O)[CH]N	C=CCC=CC(=O)[CH-]N	130.3
C=CCC=CC(=O)C[NH]	C=CCC=CC(=O)C[NH-]	141.5
O=C([CH]O)C=CCCl	O=C(C=CCCl)[CH-]O	192.7
[O]CC(=O)C=CCCl	O=C(C=CCCl)C[O-]	245.4
[NH]Nc1ccncc1	[NH-]Nc1ccncc1	95.8
N[N]c1ccncc1	N[N-]c1ccncc1	161.0
CN(C)C=CC[NH]	CN(C)C=CC[NH-]	72.9
[C]#Cc1ccc(N)[nH]1	[C-]#Cc1ccc(N)[nH]1	235.6
C#Cc1ccc([NH])[nH]1	C#Cc1ccc([NH-])[nH]1	133.4
C#CC1=CC=C(N)[N]1	C#Cc1ccc(N)[n-]1	179.8